**Bonds broken and formed, computed (isolated molecules, 298.15 K, bond dissociation enthalpies in kcal/mol, ±0.5 kcal/mol)**

CC(=O)N(C)CF + water (O) -> methanol (CO) + CC(=O)NCF: ΔH 9.3 kcal/mol
  broken: C-N in CC(=O)N(C)CF 92.0, O-H in water (O) 118.6
  formed: C-O in methanol (CO) 91.8, N-H in CC(=O)NCF 109.5

CC(=O)N(C)CN(C)C + ammonia (N) -> acetamide (CC(N)=O) + CNCN(C)C: ΔH 5.2 kcal/mol
  broken: C-N in CC(=O)N(C)CN(C)C 90.4, N-H in ammonia (N) 107.2
  formed: C-N in acetamide (CC(N)=O) 98.0, N-H in CNCN(C)C 94.4

CC(=O)N(C)C[N+](=O)[O-] + hydrogen ([H][H]) -> CC(=O)N(C)C + O=[NH+][O-]: ΔH -3.5 kcal/mol
  broken: C-N in CC(=O)N(C)C[N+](=O)[O-] 54.5, H-H in hydrogen ([H][H]) 104.1
  formed: C-H in CC(=O)N(C)C 91.7, N-H in O=[NH+][O-] 70.4

CC(=O)N(C)Cc1ccc(C#N)cc1 + bromine (BrBr) -> CN(Cc1ccc(C#N)cc1)C(=O)CBr + hydrogen bromide (Br): ΔH -7.5 kcal/mol
  broken: C-H in CC(=O)N(C)Cc1ccc(C#N)cc1 99.0, Br-Br in bromine (BrBr) 46.0
  formed: C-Br in CN(Cc1ccc(C#N)cc1)C(=O)CBr 65.3, H-Br in hydrogen bromide (Br) 87.2

CC(=O)N(C)Cc1ccc(C)cc1 + chlorine (ClCl) -> chloromethane (CCl) + CC(=O)N(C)Cc1ccc(Cl)cc1: ΔH -19.5 kcal/mol
  broken: C-C in CC(=O)N(C)Cc1ccc(C)cc1 103.3, Cl-Cl in chlorine (ClCl) 57.8
  formed: C-Cl in chloromethane (CCl) 83.6, C-Cl in CC(=O)N(C)Cc1ccc(Cl)cc1 97.0

CC(=O)N(C)Cc1ccccc1 + hydrogen peroxide (OO) -> water (O) + CN(Cc1ccccc1)C(=O)CO: ΔH -63.1 kcal/mol
  broken: H-C in CC(=O)N(C)Cc1ccccc1 99.0, O-O in hydrogen peroxide (OO) 50.1
  formed: H-O in water (O) 118.6, C-O in CN(Cc1ccccc1)C(=O)CO 93.6